# Computed geometry (gas phase, Å, at the energy minimum)

37
C12H18ClF2NO2S
H 0.84 0.48 -4.64
H -1.61 -0.95 2.38
H 1.61 0.57 0.26
H -1.06 -2.44 1.61
H -2.39 -1.52 -3.44
H 0.04 1.29 0.66
C -2.16 -0.70 -2.77
H 2.44 -0.33 3.86
C -0.93 -1.36 1.64
C 2.42 0.21 2.92
H -0.91 1.13 2.94
C 1.04 1.08 1.04
C -1.77 0.64 -3.41
S 0.56 -1.40 -3.14
H 0.21 -1.80 -0.58
H 1.52 2.04 1.23
H -0.99 1.40 -1.50
N -0.62 -1.26 -0.77
C 0.09 0.99 3.34
C 1.16 0.28 -3.62
H -2.93 -0.56 -2.02
H 0.49 1.97 3.57
C 0.50 -1.14 2.11
H 2.79 1.22 3.09
H -1.37 0.53 -4.41
C -0.66 0.81 -2.35
C -0.76 -0.72 -2.10
O 0.63 1.21 -2.72
F 0.62 -1.85 3.27
O -2.20 0.06 0.19
H 2.25 0.31 -3.55
C -1.31 -0.77 0.30
F 1.35 -1.77 1.22
C 1.01 0.29 2.34
Cl -3.00 1.91 -3.47
H 0.01 0.43 4.28
H 3.10 -0.28 2.22
SMILES: CC(C)(C)C(F)(F)CC(=O)N[C@@]12C[C@@H](Cl)[C@@H]1OCS2